# Bond dissociation enthalpy by substituent, computed (gas phase, 298.15 K, from a machine-learned potential, ±2 kJ/mol)

substituent: molecule; product; bond dissociation enthalpy (kJ/mol)
- carbamoyl: CSCOc1cccc(C(N)=O)c1; CSCOc1cc[c]c(C(N)=O)c1 + [H]; 468.2
- tert-butyl: CSCOc1cccc(C(C)(C)C)c1; CSCOc1cc[c]c(C(C)(C)C)c1 + [H]; 469.6
- acetyl: CSCOc1cccc(C(C)=O)c1; CSCOc1cc[c]c(C(C)=O)c1 + [H]; 472.1
- aminomethyl: CSCOc1cccc(CN)c1; CSCOc1cc[c]c(CN)c1 + [H]; 474.8
- acetamido: CSCOc1cccc(NC(C)=O)c1; CSCOc1cc[c]c(NC(C)=O)c1 + [H]; 476.8
- amino: CSCOc1cccc(N)c1; CSCOc1cc[c]c(N)c1 + [H]; 477.6
- ethynyl: C#Cc1cccc(OCSC)c1; C#Cc1[c]ccc(OCSC)c1 + [H]; 480.6
- bromo: CSCOc1cccc(Br)c1; CSCOc1cc[c]c(Br)c1 + [H]; 481.1
- acetoxy: CSCOc1cccc(OC(C)=O)c1; CSCOc1cc[c]c(OC(C)=O)c1 + [H]; 481.4
- chloro: CSCOc1cccc(Cl)c1; CSCOc1cc[c]c(Cl)c1 + [H]; 482.8
- cyano: CSCOc1cccc(C#N)c1; CSCOc1cc[c]c(C#N)c1 + [H]; 482.9
- nitro: CSCOc1cccc([N+](=O)[O-])c1; CSCOc1cc[c]c([N+](=O)[O-])c1 + [H]; 486.8

- dimethylphosphoryl: CCC(C)P(C)(C)=O; [CH2]C(CC)P(C)(C)=O + [H]; 414.2
- mercapto: CCC(C)S; [CH2]C(S)CC + [H]; 421.1
- phosphono: CCC(C)P(=O)(O)O; [CH2]C(CC)P(=O)(O)O + [H]; 421.7
- formyl: CCC(C)C=O; [CH2]C(C=O)CC + [H]; 424.8
- dimethylamino: CCC(C)N(C)C; [CH2]C(CC)N(C)C + [H]; 425.2
- vinyl: C=CC(C)CC; [CH2]C(C=C)CC + [H]; 426.2
- amino: CCC(C)N; [CH2]C(N)CC + [H]; 426.8
- nitroamino: CCC(C)N[N+](=O)[O-]; [CH2]C(CC)N[N+](=O)[O-] + [H]; 430.0
- azido: CCC(C)N=[N+]=[N-]; [CH2]C(CC)N=[N+]=[N-] + [H]; 430.6
- fluoro: CCC(C)F; [CH2]C(F)CC + [H]; 431.4
- dimethoxyphosphoryloxy: CCC(C)OP(=O)(OC)OC; [CH2]C(CC)OP(=O)(OC)OC + [H]; 432.1
- methylsulfonyloxy: CCC(C)OS(C)(=O)=O; [CH2]C(CC)OS(C)(=O)=O + [H]; 434.9